Reaction energies, calculated (isolated molecules, 298.15 K, machine-learned potential, ±0.03 eV):

{"reaction": "CC(=O)NC1CCC(C#N)C1 + methane, C = ethane, CC + N#CC1CCC(NC=O)C1", "reaction_enthalpy_ev": 0.395, "gibbs_energy_of_reaction_ev": 0.383, "log10_k": -6.5}
{"reaction": "CC(=O)NC1CCC(C#N)C1 + water, O = acetic acid, CC(=O)O + N#CC1CCC(N)C1", "reaction_enthalpy_ev": 0.221, "gibbs_energy_of_reaction_ev": 0.158, "log10_k": -2.7}
{"reaction": "CC(=O)NC1CCC(C#N)C1 + water, O = CC(=O)NC1CCC(C(N)=O)C1", "reaction_enthalpy_ev": -0.900, "gibbs_energy_of_reaction_ev": -0.392, "log10_k": 6.6}
{"reaction": "CC(=O)NC1CCC(C#N)C1 + methane, C = hydrogen cyanide, C#N + CC(=O)NC1CCC(C)C1", "reaction_enthalpy_ev": 0.456, "gibbs_energy_of_reaction_ev": 0.406, "log10_k": -6.9}
{"reaction": "CC(=O)NC1CCC(C(=O)O)C1 + methylamine, CN = CNC(=O)C1CCC(NC(C)=O)C1 + water, O", "reaction_enthalpy_ev": -0.274, "gibbs_energy_of_reaction_ev": -0.260, "log10_k": 4.4}
{"reaction": "CC(=O)NC1CCC(C(=O)O)C1 + methane, C = ethane, CC + O=CNC1CCC(C(=O)O)C1", "reaction_enthalpy_ev": 0.432, "gibbs_energy_of_reaction_ev": 0.413, "log10_k": -7.0}
{"reaction": "CC(=O)NC1CCC(C(=O)O)C1 + methanol, CO = COC(=O)C1CCC(NC(C)=O)C1 + water, O", "reaction_enthalpy_ev": -0.228, "gibbs_energy_of_reaction_ev": -0.172, "log10_k": 2.9}
{"reaction": "CC(=O)NC1CCC(C(=O)O)C1 = acetamidocyclopentane, CC(=O)NC1CCCC1 + carbon dioxide, O=C=O", "reaction_enthalpy_ev": -0.079, "gibbs_energy_of_reaction_ev": -0.609, "log10_k": 10.3}
{"reaction": "CC(=O)NC1CCC(C(F)F)C1 + chlorine, ClCl = O=C(CCl)NC1CCC(C(F)F)C1 + hydrogen chloride, Cl", "reaction_enthalpy_ev": -1.134, "gibbs_energy_of_reaction_ev": -1.081, "log10_k": 18.3}
{"reaction": "CC(=O)NC1CCC(C(F)F)C1 + chlorine, ClCl = CC(=O)NC1CC(Cl)C(C(F)F)C1 + hydrogen chloride, Cl", "reaction_enthalpy_ev": -1.312, "gibbs_energy_of_reaction_ev": -1.290, "log10_k": 21.8}
{"reaction": "CC(=O)NC1CCC(C(F)F)C1 + methane, C = ethane, CC + O=CNC1CCC(C(F)F)C1", "reaction_enthalpy_ev": 0.370, "gibbs_energy_of_reaction_ev": 0.361, "log10_k": -6.1}
{"reaction": "CC(=O)NC1CCC(C(F)F)C1 + methane, C = CC(=O)NC1CCC(C)C1 + FCF", "reaction_enthalpy_ev": 0.463, "gibbs_energy_of_reaction_ev": 0.337, "log10_k": -5.7}
{"reaction": "CC(=O)NC1CCC(C(N)=O)C1 + chlorine, ClCl = CC(=O)NC1(Cl)CCC(C(N)=O)C1 + hydrogen chloride, Cl", "reaction_enthalpy_ev": -1.223, "gibbs_energy_of_reaction_ev": -1.218, "log10_k": 20.6}
{"reaction": "CC(=O)NC1CCC(C(N)=O)C1 + water, O = CC(=O)NC1CCC(C(=O)O)C1 + ammonia, N", "reaction_enthalpy_ev": 0.093, "gibbs_energy_of_reaction_ev": 0.104, "log10_k": -1.8}
{"reaction": "CC(=O)NC1CCC(C(N)=O)C1 + methane, C = ethane, CC + NC(=O)C1CCC(NC=O)C1", "reaction_enthalpy_ev": 0.386, "gibbs_energy_of_reaction_ev": 0.377, "log10_k": -6.4}
{"reaction": "CC(=O)NC1CCC(C(N)=O)C1 + chlorine, ClCl = CC(=O)NC1CC(C(N)=O)CC1Cl + hydrogen chloride, Cl", "reaction_enthalpy_ev": -1.224, "gibbs_energy_of_reaction_ev": -1.234, "log10_k": 20.9}
{"reaction": "CC(=O)NC1CCC(CO)C1 = C=C1CCC(NC(C)=O)C1 + water, O", "reaction_enthalpy_ev": 0.390, "gibbs_energy_of_reaction_ev": -0.127, "log10_k": 2.2}
{"reaction": "CC(=O)NC1CCC(CO)C1 + chlorine, ClCl = CC(=O)NC1(Cl)CCC(CO)C1 + hydrogen chloride, Cl", "reaction_enthalpy_ev": -1.291, "gibbs_energy_of_reaction_ev": -1.272, "log10_k": 21.5}
{"reaction": "CC(=O)NC1CCC(CO)C1 + methane, C = CC(=O)NC1CCC(C)C1 + methanol, CO", "reaction_enthalpy_ev": 0.378, "gibbs_energy_of_reaction_ev": 0.237, "log10_k": -4.0}
{"reaction": "CC(=O)NC1CCC(CO)C1 + chlorine, ClCl = CC(=O)NC1CC(CO)CC1Cl + hydrogen chloride, Cl", "reaction_enthalpy_ev": -1.392, "gibbs_energy_of_reaction_ev": -1.362, "log10_k": 23.0}
{"reaction": "CC(=O)NC1CCC(Cc2ccccc2)C1 + chlorine, ClCl = CC(=O)NC1CCC(Cc2ccc(Cl)cc2)C1 + hydrogen chloride, Cl", "reaction_enthalpy_ev": -1.189, "gibbs_energy_of_reaction_ev": -1.221, "log10_k": 20.6}
{"reaction": "CC(=O)NC1CCC(Cc2ccccc2)C1 + nitric acid, O[N+](=O)[O-] = CC(=O)NC1CCC(Cc2ccc([N+](=O)[O-])cc2)C1 + water, O", "reaction_enthalpy_ev": -1.269, "gibbs_energy_of_reaction_ev": -1.216, "log10_k": 20.5}
{"reaction": "CC(=O)NC1CCC(Cc2ccccc2)C1 + chlorine, ClCl = CC(=O)NC1CCC(Cc2ccccc2Cl)C1 + hydrogen chloride, Cl", "reaction_enthalpy_ev": -1.248, "gibbs_energy_of_reaction_ev": -1.207, "log10_k": 20.4}
{"reaction": "CC(=O)NC1CCC(Cc2ccccc2)C1 + methane, C = ethane, CC + O=CNC1CCC(Cc2ccccc2)C1", "reaction_enthalpy_ev": 0.465, "gibbs_energy_of_reaction_ev": 0.394, "log10_k": -6.7}
{"reaction": "CC(=O)NC1CCC(N(C)C)C1 + water, O = acetic acid, CC(=O)O + CN(C)C1CCC(N)C1", "reaction_enthalpy_ev": 0.249, "gibbs_energy_of_reaction_ev": 0.208, "log10_k": -3.5}
{"reaction": "CC(=O)NC1CCC(N(C)C)C1 + chlorine, ClCl = CC(=O)NC1CCC(Cl)(N(C)C)C1 + hydrogen chloride, Cl", "reaction_enthalpy_ev": -1.702, "gibbs_energy_of_reaction_ev": -1.654, "log10_k": 28.0}
{"reaction": "CC(=O)NC1CCC(N(C)C)C1 + methane, C = ethane, CC + CN(C)C1CCC(NC=O)C1", "reaction_enthalpy_ev": 0.401, "gibbs_energy_of_reaction_ev": 0.426, "log10_k": -7.2}
{"reaction": "CC(=O)NC1CCC(N(C)C)C1 + chlorine, ClCl = CC(=O)NC1CCC(N(C)C)C1Cl + hydrogen chloride, Cl", "reaction_enthalpy_ev": -1.370, "gibbs_energy_of_reaction_ev": -1.318, "log10_k": 22.3}
{"reaction": "CC(=O)NC1CCC(O)C1 + water, O = acetic acid, CC(=O)O + NC1CCC(O)C1", "reaction_enthalpy_ev": 0.244, "gibbs_energy_of_reaction_ev": 0.156, "log10_k": -2.6}
{"reaction": "CC(=O)NC1CCC(O)C1 + chlorine, ClCl = CC(=O)NC1CC(O)C(Cl)C1 + hydrogen chloride, Cl", "reaction_enthalpy_ev": -1.314, "gibbs_energy_of_reaction_ev": -1.315, "log10_k": 22.2}
{"reaction": "CC(=O)NC1CCC(O)C1 = CC(=O)NC1C=CCC1 + water, O", "reaction_enthalpy_ev": 0.502, "gibbs_energy_of_reaction_ev": -0.057, "log10_k": 1.0}
{"reaction": "CC(=O)NC1CCC(O)C1 + chlorine, ClCl = CC(=O)NC1CCC(O)(Cl)C1 + hydrogen chloride, Cl", "reaction_enthalpy_ev": -1.433, "gibbs_energy_of_reaction_ev": -1.447, "log10_k": 24.5}